Computed tautomeric equilibria (gas phase, 298.15 K, ±0.03 eV)

tautomer A: tautomer B, ΔH (A to B) (eV), ΔG (A to B) (eV), B at equilibrium (%)
- CC(=O)OOCc1ccc([N+](=O)[O-])cc1: C=C(O)OOCc1ccc([N+](=O)[O-])cc1, 1.123, 1.141, <1